Relaxed molecules: calculated positions (Å); atoms in no particular order

H1: at (0.192, -4.382, 1.141)
H2: at (-1.090, -4.094, 2.441)
P3: at (-0.103, 1.403, -1.818)
H4: at (-0.384, -1.788, 2.660)
C5: at (-0.669, 1.175, -0.108)
H6: at (0.034, 3.580, -2.887)
C7: at (-0.088, 0.373, 0.796)
C8: at (1.214, -1.853, 1.161)
H9: at (-1.021, 3.659, -1.461)
H10: at (-1.970, 0.069, -2.618)
H11: at (1.575, -0.330, -0.394)
H12: at (-0.525, 0.323, 1.788)
H13: at (1.735, -2.558, 0.529)
H14: at (3.100, -0.729, 1.541)
C15: at (1.113, -0.446, 0.575)
C16: at (-1.707, 1.123, -2.674)
H17: at (0.743, 3.615, -1.271)
C18: at (0.113, -2.436, 1.947)
H19: at (-2.510, 1.715, -2.231)
C20: at (2.037, -0.732, 1.728)
H21: at (-1.604, 1.395, -3.725)
C22: at (-0.284, -3.704, 1.838)
H23: at (1.741, -0.354, 2.696)
H24: at (-1.551, 1.733, 0.201)
C25: at (-0.094, 3.243, -1.859)

Bonds of each atom but hydrogen, with their lengths:
P3: C5 1.816, C16 1.840, C25 1.840
C5: P3 1.816, C7 1.341, H24 1.088
C7: C5 1.341, H12 1.085, C15 1.470
C8: H13 1.081, C15 1.527, C18 1.473, C20 1.502
C15: C7 1.470, C8 1.527, H11 1.080, C20 1.505
C16: P3 1.840, H10 1.088, H19 1.092, H21 1.091
C18: H4 1.084, C8 1.473, C22 1.333
C20: C8 1.502, H14 1.079, C15 1.505, H23 1.081
C22: H1 1.083, H2 1.080, C18 1.333
C25: P3 1.840, H6 1.089, H9 1.091, H17 1.088

Double bonds: C5=C7, C18=C22

SMILES: C=C[C@@H]1C[C@@H]1/C=C\P(C)C

Atoms in the order of the SMILES: C22, C18, C8, C20, C15, C7, C5, P3, C25, C16


O1: at (-0.325, -0.639, 1.227)
C2: at (-0.742, 0.066, -0.956)
H3: at (0.983, 0.210, -2.890)
H4: at (1.411, 1.458, -1.687)
N5: at (0.244, -0.436, 2.484)
C6: at (0.685, 1.166, -2.447)
O7: at (-0.621, 1.075, -1.904)
H8: at (-1.804, -0.100, -0.774)
Br9: at (-0.989, -2.945, 2.907)
H10: at (-0.313, -0.882, -1.302)
H11: at (0.648, 1.924, -3.222)
O12: at (0.504, 1.407, 0.645)
H13: at (0.408, -1.329, 4.272)
C14: at (0.004, -1.395, 3.275)
C15: at (-0.093, 0.418, 0.371)

Bonds of each atom but hydrogen, with their lengths:
O1: N5 1.395, C15 1.380
C2: O7 1.390, H8 1.090, H10 1.097, C15 1.519
N5: O1 1.395, C14 1.266
C6: H3 1.095, H4 1.091, O7 1.417, H11 1.085
O7: C2 1.390, C6 1.417
Br9: C14 1.877
O12: C15 1.187
C14: N5 1.266, Br9 1.877, H13 1.078
C15: O1 1.380, C2 1.519, O12 1.187

Double bonds: N5=C14, O12=C15

SMILES: COCC(=O)O/N=C\Br

Atoms in the order of the SMILES: C6, O7, C2, C15, O12, O1, N5, C14, Br9


H1: at (2.097, -0.925, -0.309)
C2: at (-1.728, 0.785, 0.172)
H3: at (-2.161, 0.804, -0.823)
C4: at (-0.348, 0.205, 0.162)
H5: at (1.386, -0.145, 1.417)
F6: at (1.385, -2.048, -1.783)
H7: at (-1.731, 1.786, 0.594)
H8: at (-0.176, -0.402, 2.196)
H9: at (-0.465, -0.211, -1.895)
C10: at (0.140, -0.246, -0.997)
H11: at (0.385, 1.229, 1.880)
C12: at (0.365, 0.214, 1.480)
F13: at (2.191, -0.043, -2.086)
C14: at (1.495, -0.819, -1.207)
Cl15: at (-2.833, -0.185, 1.199)

Bonds of each atom but hydrogen, with their lengths:
C2: H3 1.085, C4 1.497, H7 1.086, Cl15 1.794
C4: C2 1.497, C10 1.336, C12 1.499
F6: C14 1.362
C10: C4 1.336, H9 1.083, C14 1.486
C12: C4 1.499, H5 1.084, H8 1.088, H11 1.091
F13: C14 1.364
C14: H1 1.086, F6 1.362, C10 1.486, F13 1.364
Cl15: C2 1.794

Double bond: C4=C10

SMILES: C/C(=C\C(F)F)CCl

Atoms in the order of the SMILES: C12, C4, C10, C14, F6, F13, C2, Cl15